Computed geometry (gas phase, Å, at the energy minimum)

25
C10H10N2O3
C -1.7116 -0.1133 1.4146
H -2.0251 1.9235 0.6618
H 2.6409 -3.0150 -1.6619
C -1.0788 0.8121 -0.9454
H 0.8764 1.1121 1.0318
O -0.5064 2.5426 3.3701
C 2.2442 -0.9057 -1.6200
C -0.1104 1.2053 1.4759
O 0.3392 3.4608 1.5892
H -0.7646 1.7389 -1.4266
C 1.2775 0.0797 -1.4471
C -1.3333 1.0920 0.5303
H -2.0312 0.5202 -1.3902
C -0.3909 -1.6105 -1.0835
N -0.6115 0.0966 2.2162
H -1.4154 -1.8876 -0.8710
H 1.5519 1.1241 -1.5334
H 3.2657 -0.6251 -1.8339
C -0.0477 -0.2606 -1.1749
H 0.2922 -3.6382 -1.1888
C 1.8930 -2.2473 -1.5242
C 0.5732 -2.5969 -1.2583
N -0.0928 2.5130 2.2270
O -2.5750 -0.9419 1.4125
H -0.2595 -0.3788 3.0298
SMILES: O=C1N[C@H]([N+](=O)[O-])[C@H]1Cc1ccccc1

25
C10H10N2O3
H -4.0122 0.5618 -0.7129
C 0.6960 0.5283 1.4279
H -0.2372 0.5928 1.9864
H 0.6051 -0.4419 -2.1561
C 0.5459 1.1554 0.0510
C 1.3315 -0.8856 1.6067
O 1.2536 -2.3634 -0.1804
C -1.4831 -0.7545 -2.5385
H 3.1570 -0.6789 2.8541
N 1.8898 -1.4510 0.3192
C -0.4056 -0.2209 -1.8378
N 2.3179 -0.2957 2.4512
O 2.3092 2.0595 2.6515
C -3.0032 0.3360 -1.0282
H 1.4720 1.0448 -0.5127
C -1.9256 0.8662 -0.3311
C 1.8916 1.0062 2.2728
H -3.6204 -0.8926 -2.6789
C -0.6151 0.5913 -0.7264
O 2.8990 -0.9443 -0.1412
H 0.4036 2.2248 0.2169
H -2.1034 1.5091 0.5228
C -2.7832 -0.4791 -2.1349
H -1.3035 -1.3858 -3.3971
H 0.7201 -1.6822 2.0157
SMILES: O=C1N[C@H]([N+](=O)[O-])[C@@H]1Cc1ccccc1

40
C13H20N4O2S
H 2.6889 -3.5111 0.1607
C -0.7147 0.5080 -0.9082
C -1.5735 -0.6367 1.0151
H -1.7845 6.6979 -0.4448
O -2.6647 -0.6719 0.4719
H 2.9907 -1.7612 -0.9875
H 2.0058 -5.4018 1.6086
H 0.6170 -4.7885 0.7013
H -2.2973 -1.6882 2.6840
H 2.6954 -0.8731 1.3151
C -1.3840 -1.1694 2.4141
C 2.1360 -3.3245 1.0861
S -3.7204 4.1904 -2.0945
N -1.9378 2.3101 -1.4756
H 1.7053 -0.9790 -2.8319
C -2.2567 3.6828 -1.3427
H 1.2086 1.0550 0.7541
H -1.5662 0.0018 -1.3563
C -2.2214 5.8117 -0.8766
H 0.1051 0.7168 -2.8370
C 2.3349 -0.9115 -0.7928
H 2.9616 -0.0186 -0.8755
H 2.8657 -3.0672 1.8630
H 0.6798 0.0627 2.0930
N -1.5682 4.6178 -0.7548
H 1.1728 1.2918 -1.5794
C 1.2408 -0.8492 -1.8540
O 1.2252 -2.2538 0.9191
N -0.4772 -0.0987 0.3781
H -1.2303 -0.3460 3.1124
C -3.4045 5.7795 -1.5614
N -1.0545 1.9273 -0.6867
H 0.8073 -4.3758 2.4073
C 0.8147 0.0711 1.0156
H -0.5328 -1.8414 2.4735
C 1.8353 -1.0042 0.6437
C 1.3428 -4.5484 1.4756
C 0.4885 0.4812 -1.8444
H 0.5440 -1.6791 -1.7205
H -4.0776 6.5931 -1.7680
SMILES: CCO[C@H]1CCC[C@H](/N=N/c2nccs2)N(C(C)=O)C1

40
C13H20N4O2S
H 1.8469 0.8541 0.5277
C -0.8841 -1.6486 -1.5142
H -2.7520 -2.2818 -2.2496
H -1.6858 1.3271 -1.3923
H 5.3809 -5.1167 2.1693
C 1.1808 1.7224 -1.3341
H -4.6521 2.7953 0.9167
N -0.2215 -0.7405 -0.7228
H -2.7204 -2.0813 -0.4925
H -0.2805 3.2798 -1.1479
C 1.2188 -0.7659 -0.7457
H -4.4341 4.5062 0.5203
H 1.9228 2.4947 -1.5378
N 4.2776 -3.7758 0.9600
C -2.7900 3.2522 -0.0510
C 3.1967 -3.0672 1.0917
C 4.5165 -4.4754 2.1121
N 2.7235 -2.2546 0.0424
H -0.2842 0.2660 1.0956
H -2.0789 4.0809 -0.1111
C -2.3929 -1.6555 -1.4408
H -3.1568 3.0523 -1.0651
H -1.8344 -0.3051 0.5339
C -0.9013 0.1431 0.2054
C 0.0121 2.3816 -0.6023
C -1.2164 1.5010 -0.4129
O -2.1615 2.0909 0.4605
H 0.8563 1.3422 -2.3062
H -3.5554 3.7918 1.8773
O -0.2851 -2.4206 -2.2419
C 3.6085 -4.2894 3.1133
N 1.6844 -1.6395 0.3464
H 0.3439 2.7033 0.3893
H 1.5246 -1.1951 -1.6970
C -3.9296 3.6075 0.8723
H -2.8219 -0.6590 -1.5256
H 3.6006 -4.7344 4.0934
C 1.8539 0.6054 -0.5366
S 2.3893 -3.1941 2.6224
H 2.9004 0.5029 -0.8225
SMILES: CCO[C@H]1CCC[C@@H](/N=N/c2nccs2)N(C(C)=O)C1

33
C14H16O2S
C 0.2670 1.6442 1.0503
H 0.2388 -4.5477 2.9633
H 1.8194 1.3084 -0.4007
H -0.9309 -0.1772 -4.1253
H 1.8559 -0.3618 1.9447
C 0.5911 -2.0778 1.7790
C -1.6399 -1.6486 0.9764
C -0.0853 -4.7749 1.9461
O -1.0555 -3.8497 1.4990
C -0.8711 0.5452 -3.3263
C -1.3422 -0.3009 0.8707
H -2.1002 0.3828 0.5102
H 1.3567 -2.7474 2.1387
H 0.5213 4.0565 -0.2367
H -2.6159 -2.0300 0.7123
H 1.0235 -0.0809 -2.3553
O 2.0880 3.7034 -1.5514
C -1.8070 1.5148 -3.1186
H 0.7829 -4.7868 1.2846
C 0.1864 0.6012 -2.3751
H -2.7008 1.7133 -3.6848
C -0.0799 0.1912 1.2156
H 0.9529 1.9507 1.8433
S -1.4088 2.4958 -1.7698
H -0.5664 -5.7468 1.9289
H 2.0795 3.5966 0.4545
H 1.5130 3.4873 -2.2910
C -0.6717 -2.5456 1.4297
C 0.0393 1.6050 -1.4596
C 0.9332 1.9413 -0.3046
C 1.3884 3.3968 -0.3630
C 0.8703 -0.7158 1.6672
H -0.6322 2.2571 1.1476
SMILES: COc1ccc(C[C@H](CO)c2cccs2)cc1

27
C11H13BO2
C 1.0527 0.2294 -1.4998
C 0.1272 -2.2636 2.9968
H -1.9783 -2.9411 2.8072
C 0.2461 -0.1775 0.7307
H -0.0550 0.2155 1.6947
H 0.4046 -3.1119 3.6030
C 1.0399 -1.1395 -1.7402
C -0.1965 -2.5176 1.5454
O -0.8603 4.2566 -2.7262
H 0.6539 -1.3481 3.2224
H 1.3671 -1.5201 -2.6976
C 0.6278 2.1707 0.0389
C 0.2254 -1.5530 0.5018
H -0.1660 -3.5505 1.2287
B -0.6516 3.0743 -2.0788
C 0.1468 3.1582 -0.7362
H -1.3806 4.1301 -3.5226
O -1.2005 1.9516 -2.6261
H -0.9926 1.1519 -2.1381
H 1.4038 0.9146 -2.2588
H 0.6183 -3.0864 -0.9456
C 0.6340 0.7254 -0.2616
H 0.2680 4.1623 -0.3425
H -1.7229 -1.1777 2.4285
C 0.6237 -2.0220 -0.7513
H 1.0534 2.4303 1.0037
C -1.2884 -2.1619 2.5236
SMILES: OB(O)/C=C\c1cccc(C2CC2)c1